Bond lengths and angles (computed, isolated molecules, atoms numbered as in the SMILES, hydrogens last):

**CS/C=C/C=C/C=C\CN**

bond     length (Å)
C1-S2    1.802
S2-C3    1.742
C3=C4    1.345
C4-C5    1.443
C5=C6    1.349
C6-C7    1.448
C7=C8    1.345
C8-C9    1.499
C9-N10   1.467
C1-H11   1.088
C1-H12   1.087
C1-H13   1.087
C3-H14   1.085
C4-H15   1.085
C5-H16   1.086
C6-H17   1.083
C7-H18   1.085
C8-H19   1.085
C9-H20   1.091
C9-H21   1.088
N10-H22  1.012
N10-H23  1.012

angle      value (degrees)
C1-S2-C3   99.8
S2-C3-C4   123.2
C3-C4-C5   123.0
C4-C5-C6   123.8
C5-C6-C7   122.7
C6-C7-C8   126.6
C7-C8-C9   126.8
C8-C9-N10  114.1

**C=C[C@@H](C)CC(F)(F)F**

bond    length (Å)
C1=C2   1.331
C2-C3   1.500
C3-C4   1.529
C3-C5   1.530
C5-C6   1.505
C6-F7   1.336
C6-F8   1.342
C6-F9   1.340
C1-H10  1.082
C1-H11  1.080
C2-H12  1.086
C3-H13  1.092
C4-H14  1.090
C4-H15  1.088
C4-H16  1.091
C5-H17  1.091
C5-H18  1.090

angle     value (degrees)
C1-C2-C3  124.5
C2-C3-C4  110.0
C2-C3-C5  112.5
C4-C3-C5  108.7
C3-C5-C6  114.8
C5-C6-F7  112.9
C5-C6-F8  110.8
C5-C6-F9  111.9
F7-C6-F8  106.9
F7-C6-F9  107.2
F8-C6-F9  106.9

**C=C(C)C/C(=N/CO)OC**

bond     length (Å)
C1=C2    1.333
C2-C3    1.499
C2-C4    1.510
C4-C5    1.499
C5=N6    1.266
N6-C7    1.444
C7-O8    1.407
C5-O9    1.360
O9-C10   1.424
C1-H11   1.082
C1-H12   1.081
C3-H13   1.091
C3-H14   1.087
C3-H15   1.092
C4-H16   1.093
C4-H17   1.090
C7-H18   1.090
C7-H19   1.096
O8-H20   0.960
C10-H21  1.088
C10-H22  1.085
C10-H23  1.089

angle      value (degrees)
C1-C2-C3   122.5
C1-C2-C4   123.0
C3-C2-C4   114.5
C2-C4-C5   114.8
C4-C5-N6   120.5
C4-C5-O9   119.6
N6-C5-O9   119.9
C5-N6-C7   118.0
N6-C7-O8   109.6
C5-O9-C10  119.2

**O[C@@H](c1ccccc1)[C@@H]1CCCCN1**

bond     length (Å)
O1-C2    1.412
C2-C3    1.516
C3:C4    1.391
C4:C5    1.393
C5:C6    1.389
C6:C7    1.392
C7:C8    1.389
C2-C9    1.536
C9-C10   1.523
C10-C11  1.524
C11-C12  1.524
C12-C13  1.518
C13-N14  1.462
C8:C3    1.396
N14-C9   1.462
O1-H15   0.967
C2-H16   1.093
C4-H17   1.080
C5-H18   1.081
C6-H19   1.081
C7-H20   1.081
C8-H21   1.083
C9-H22   1.101
C10-H23  1.092
C10-H24  1.092
C11-H25  1.090
C11-H26  1.094
C12-H27  1.092
C12-H28  1.091
C13-H29  1.090
C13-H30  1.100
N14-H31  1.014

angle       value (degrees)
O1-C2-C3    112.5
O1-C2-C9    109.7
C3-C2-C9    110.6
C2-C3-C4    121.6
C2-C3-C8    119.4
C4-C3-C8    118.9
C3-C4-C5    120.4
C4-C5-C6    120.3
C5-C6-C7    119.6
C6-C7-C8    120.0
C7-C8-C3    120.8
C2-C9-C10   111.6
C2-C9-N14   107.0
C10-C9-N14  109.7

**O[C@@H](c1ccccc1)[C@H]1CCCCN1**

bond     length (Å)
O1-C2    1.413
C2-C3    1.514
C3:C4    1.395
C4:C5    1.390
C5:C6    1.391
C6:C7    1.390
C7:C8    1.391
C2-C9    1.536
C9-C10   1.523
C10-C11  1.527
C11-C12  1.526
C12-C13  1.525
C13-N14  1.463
C8:C3    1.394
N14-C9   1.465
O1-H15   0.967
C2-H16   1.092
C4-H17   1.083
C5-H18   1.081
C6-H19   1.081
C7-H20   1.081
C8-H21   1.081
C9-H22   1.096
C10-H23  1.093
C10-H24  1.093
C11-H25  1.090
C11-H26  1.094
C12-H27  1.091
C12-H28  1.094
C13-H29  1.090
C13-H30  1.093
N14-H31  1.017

angle       value (degrees)
O1-C2-C3    112.2
O1-C2-C9    108.2
C3-C2-C9    112.6
C2-C3-C4    120.1
C2-C3-C8    121.2
C4-C3-C8    118.7
C3-C4-C5    120.8
C4-C5-C6    120.0
C5-C6-C7    119.6
C6-C7-C8    120.3
C7-C8-C3    120.6
C2-C9-C10   115.5
C2-C9-N14   107.9
C10-C9-N14  112.9